Geometry (calculated, gas phase, Å, at the energy minimum)

41
C15H20BrN3OS
C -2.9787 -3.1714 0.3888
C -1.0745 -1.9734 -1.2171
H -0.2389 -2.8338 -3.5159
C -0.0768 -1.7616 -3.4568
S 3.7802 1.5039 2.0196
N -4.0281 -1.0080 0.7639
H -0.1948 -3.9306 -1.3850
H 2.0723 3.2907 0.1468
H 1.8147 0.1659 2.2805
H 3.3996 3.7348 2.8458
C 1.9992 3.3657 1.2331
H 2.5021 1.1262 -0.5381
H -0.7471 1.2958 1.8133
O 1.0780 0.4985 -2.5831
C 2.0264 0.4287 0.1513
Br -4.2728 -4.0111 1.4811
C -1.9652 -3.9378 -0.1693
C 3.3892 3.2839 1.8553
H -2.1336 -0.1489 -0.8631
C 2.0957 0.9563 1.5821
H 1.5203 4.3166 1.4706
H -0.8545 -1.2501 -4.0260
N -0.1052 -1.3561 -2.0559
H 4.1514 3.7612 1.2449
H -1.9282 -4.9970 0.0383
H 0.0952 -0.5016 0.3634
C -2.1027 -1.2155 -0.6742
C 0.5701 0.2422 -0.2779
N -0.2093 1.4746 -0.1708
H 0.8883 -1.5034 -3.8791
H -0.7290 2.9429 1.2058
C 0.5221 -0.1835 -1.7358
C -3.0661 -1.7953 0.1592
H -4.2123 -0.1332 0.3045
H 2.5739 -0.5133 0.0802
C -1.0010 -3.3436 -0.9697
H 0.1804 2.1456 -0.8246
C -0.1857 1.9970 1.1896
H -4.8592 -1.4902 1.0632
H 1.0958 2.3415 2.8695
C 1.2089 2.1873 1.7918
SMILES: CN(C(=O)[C@H]1C[C@H]2SCC[C@H]2CN1)c1ccc(Br)c(N)c1

41
C15H20BrN3OS
H 2.5263 3.9032 1.7530
C 1.3454 -0.5208 -0.1691
O 1.1205 -0.2875 -2.5586
H -1.8032 2.2872 0.0262
H -1.3020 -3.9681 -1.4252
C -0.8446 3.5120 1.5078
H -2.9746 -4.4677 0.2236
N 0.2459 1.3978 -1.3495
C -0.9019 -4.2020 -0.4361
C 0.3219 2.2423 -0.2051
H 2.4651 2.4067 -0.2313
C 0.1568 -0.7923 0.7674
H 0.5424 -1.1438 1.7254
H -1.0518 -1.5353 -0.8353
N 2.0558 -1.7618 -0.4442
C 0.1078 -3.1426 -0.0353
H 1.8907 -3.7226 -1.0987
H -0.4708 -5.2030 -0.4737
H 0.5339 -3.4055 0.9392
H -0.4041 0.1224 0.9460
C 0.9138 0.2039 -1.4603
S -2.1565 -2.3722 1.1195
N -2.0269 3.9519 2.0703
H 0.8317 -2.6123 -1.9837
C -0.8565 2.6518 0.4057
C -0.1946 2.0189 -2.5957
H -1.9543 4.3040 3.0103
C 1.5843 3.5411 1.3683
C -0.7045 -1.8720 0.1472
H -2.8206 3.3527 1.9266
H 2.0396 0.1346 0.3582
H -0.6398 1.2634 -3.2347
Br 0.4864 5.0882 3.4740
C 1.2410 -2.8526 -0.9967
C -2.0171 -4.1300 0.6113
H 0.6432 2.4709 -3.1287
H -1.7661 -4.7207 1.4899
C 1.5506 2.6984 0.2647
H 2.8073 -1.5649 -1.0917
H -0.9248 2.7869 -2.3571
C 0.4044 3.9392 1.9763
SMILES: CN(C(=O)[C@H]1C[C@@H]2SCC[C@H]2CN1)c1ccc(Br)c(N)c1